Reaction thermochemistry (calculated, gas phase, 298.15 K, from a machine-learned potential, ±0.04 eV):

{"reaction": "CC(=O)OCNC(=O)C(N)OC(C)=O + ClCl -> CC(=O)OCNC(=O)C(N)(Cl)OC(C)=O + Cl", "type": "chlorination of a saturated carbon", "delta_h_ev": -1.339, "delta_g_ev": -1.283, "log10_k": 21.7}
{"reaction": "OCCC=Cc1cccc(-c2ccccc2)c1 + ClCl -> OCCC=Cc1cccc(-c2ccc(Cl)cc2)c1 + Cl", "type": "chlorination of the aromatic ring", "delta_h_ev": -1.275, "delta_g_ev": -1.248, "log10_k": 21.1}
{"reaction": "COC(=N)Cc1ccc(F)cc1 + ClCl -> COC(=N)C(Cl)c1ccc(F)cc1 + Cl", "type": "chlorination of a saturated carbon", "delta_h_ev": -1.151, "delta_g_ev": -1.120, "log10_k": 18.9}